**Conformers (computed, isolated molecules, atoms numbered as in the SMILES, hydrogens last, from a machine-learned potential, ±0.004 eV)**

**CC(=O)OCOC(=O)NCC(N)=O**

{"conformer": "1", "shape": "C1-C2-O4-C5 178°; C2-O4-C5-O6 69°; O4-C5-O6-C7 -117°; C5-O6-C7-O8 -25°; O6-C7-N9-C10 -180°; hydrogen bond N12-H···O3 2.11 Å", "relative_energy_ev": 0.000}
{"conformer": "2", "shape": "C1-C2-O4-C5 -177°; C2-O4-C5-O6 173°; O4-C5-O6-C7 -81°; C5-O6-C7-O8 -4°; O6-C7-N9-C10 179°; hydrogen bond N12-H···O8 2.09 Å", "relative_energy_ev": 0.076}
{"conformer": "3", "shape": "C1-C2-O4-C5 -177°; C2-O4-C5-O6 179°; O4-C5-O6-C7 -81°; C5-O6-C7-O8 -5°; O6-C7-N9-C10 177°", "relative_energy_ev": 0.096}
{"conformer": "4", "shape": "C1-C2-O4-C5 -179°; C2-O4-C5-O6 82°; O4-C5-O6-C7 84°; C5-O6-C7-O8 7°; O6-C7-N9-C10 -171°", "relative_energy_ev": 0.097}
{"conformer": "5", "shape": "C1-C2-O4-C5 -178°; C2-O4-C5-O6 80°; O4-C5-O6-C7 -175°; C5-O6-C7-O8 -4°; O6-C7-N9-C10 -179°; hydrogen bond N12-H···O8 2.07 Å", "relative_energy_ev": 0.097}

**NS(=O)(=O)[C@]1(CO[C@@H]2[C@H]3CCN[C@H]32)CCN[C@H](CO)C[C@H]1C(=O)O**

{"conformer": "1", "shape": "H25-N1-S2-O3 -167°; N1-S2-C5-C6 73°; S2-C5-C6-O7 -56°; C5-C6-O7-C8 177°; C6-O7-C8-C9 150°; hydrogen bond N1-H···O7 2.06 Å", "relative_energy_ev": 0.000}
{"conformer": "2", "shape": "H25-N1-S2-O3 -69°; N1-S2-C5-C6 -63°; S2-C5-C6-O7 73°; C5-C6-O7-C8 176°; C6-O7-C8-C9 -77°; hydrogen bond N1-H···O7 2.13 Å; hydrogen bond O19-H···N16 2.29 Å", "relative_energy_ev": 0.005}
{"conformer": "3", "shape": "H25-N1-S2-O3 121°; N1-S2-C5-C6 64°; S2-C5-C6-O7 78°; C5-C6-O7-C8 -169°; C6-O7-C8-C9 151°; hydrogen bond O19-H···N16 2.27 Å", "relative_energy_ev": 0.069}
{"conformer": "4", "shape": "H25-N1-S2-O3 -21°; N1-S2-C5-C6 -169°; S2-C5-C6-O7 -156°; C5-C6-O7-C8 177°; C6-O7-C8-C9 -80°; hydrogen bond O19-H···N16 2.28 Å", "relative_energy_ev": 0.090}
{"conformer": "5", "shape": "H25-N1-S2-O3 30°; N1-S2-C5-C6 30°; S2-C5-C6-O7 46°; C5-C6-O7-C8 174°; C6-O7-C8-C9 -80°; hydrogen bond O24-H···O3 1.77 Å", "relative_energy_ev": 0.110}

**COC(Cc1ccccc1)OC**

{"conformer": "1", "shape": "C1-O2-C3-C4 -58°; O2-C3-C4-C5 -162°; C3-C4-C5-C6 -85°; O2-C3-O11-C12 67°", "relative_energy_ev": 0.000}
{"conformer": "2", "shape": "C1-O2-C3-C4 -173°; O2-C3-C4-C5 167°; C3-C4-C5-C6 -111°; O2-C3-O11-C12 59°", "relative_energy_ev": 0.038}
{"conformer": "3", "shape": "C1-O2-C3-C4 -86°; O2-C3-C4-C5 172°; C3-C4-C5-C6 -87°; O2-C3-O11-C12 -68°", "relative_energy_ev": 0.050}
{"conformer": "4", "shape": "C1-O2-C3-C4 170°; O2-C3-C4-C5 61°; C3-C4-C5-C6 -67°; O2-C3-O11-C12 -54°", "relative_energy_ev": 0.087}